Enthalpies of isomers, computed (gas phase, 298.15 K):

C15H26ClNO3 (±0.3 kcal/mol):

isomer: enthalpy above the lowest of these (kcal/mol)
CCO[C@@H]1CN[C@@]2(Cl)CCCO[C@H]2[C@@H]2CCC[C@@H](O)[C@H]21: 0.0
CCO[C@@H]1CN[C@@]2(Cl)CCCO[C@H]2[C@H]2CCC[C@@H](O)[C@H]21: 1.1
CCO[C@@H]1CN[C@]2(Cl)CCCO[C@@H]2[C@@H]2CCC[C@H](O)[C@@H]21: 3.6
CCO[C@@H]1CN[C@@]2(Cl)CCCO[C@@H]2[C@H]2CCC[C@@H](O)[C@@H]21: 4.1

C11H14ClNO3S (±0.7 kcal/mol):

CN(Cc1ccc(Cl)cc1)C(=O)CS(C)(=O)=O: 0.0
C[C@@H]1OCC[C@@H](Cl)[C@H]1S(=O)(=O)c1cccnc1: 17.0
CSc1cccnc1OC[C@@H]1C[C@H](Cl)OCO1: 17.7

C8H10O2S (±0.2 kcal/mol):

C[S@@](=O)C/C=C/c1ccco1: 0.0
C[S@@](=O)C/C=C\c1ccco1: 0.2

C9H17NO3Si (±0.6 kcal/mol):

CC(=O)N/C=C\C(=O)OC[Si](C)(C)C: 0.0
CC(=O)NCOC(=O)/C=C/[Si](C)(C)C: 2.9
CC(=O)N[C@@H](O)/C=C/C(=O)[Si](C)(C)C: 19.8
C=C[C@@H](OC/C=C/[Si](C)(C)C)[N+](=O)[O-]: 108.2

C11H21BrClFNO2P (±0.3 kcal/mol):

CO[C@@H]1C[C@@H](NOP(C)C)C[C@H]1[C@](C)(Cl)[C@@H](F)Br: 0.0
CO[C@@H]1C[C@@H](NOP(C)C)C[C@H]1[C@](C)(Cl)[C@H](F)Br: 0.8
CO[C@@H]1C[C@H](NOP(C)C)C[C@@H]1[C@](C)(Cl)[C@@H](F)Br: 2.2
CO[C@@H]1C[C@@H](NOP(C)C)C[C@@H]1[C@@](C)(Cl)[C@H](F)Br: 4.2

C8H11N3OS (±0.6 kcal/mol):

O=C(c1c[nH]cn1)N1CCCSC1: 0.0
O=C(Cc1c[nH]nn1)[C@@H]1CCSC1: 28.3
c1csc(/N=N/[C@@H]2NCCCO2)c1: 55.1